Electron affinities of radicals (computed, gas phase, 298.15 K, ±0.02 eV)

radical: anion | electron affinity (eV)
COCO[CH]S(C)=O: COCO[CH-]S(C)=O | 1.547
[CH2]S(=O)COCOC: [CH2-]S(=O)COCOC | 1.906